Vibrations (computed, gas phase, harmonic)

Cc1cc(B(O)O)c(/C=N\[C@H]2C[C@@H](C(C)C)NCN2)cc1C=O, C16H24BN3O3:

Frequencies (harmonic, cm-1): 18, 27, 34, 39, 58, 62, 94, 97, 128, 138, 143, 172, 181, 192, 217, 243, 251, 255, 277, 292, 301, 319, 337, 345, 378, 402, 423, 428, 432, 438, 442, 461, 492, 510, 524, 546, 568, 587, 624, 636, 678, 691, 722, 762, 781, 785, 833, 846, 862, 879, 926, 932, 934, 943, 950, 972, 977, 980, 996, 1008, 1027, 1029, 1050, 1064, 1064, 1073, 1100, 1115, 1129, 1155, 1184, 1191, 1195, 1204, 1218, 1238, 1247, 1270, 1306, 1310, 1318, 1335, 1351, 1358, 1366, 1373, 1388, 1391, 1398, 1403, 1406, 1412, 1421, 1423, 1426, 1444, 1468, 1477, 1484, 1486, 1491, 1495, 1498, 1503, 1512, 1523, 1534, 1588, 1652, 1689, 1750, 2924, 2979, 2987, 2996, 3024, 3028, 3031, 3037, 3050, 3089, 3097, 3102, 3110, 3122, 3122, 3130, 3133, 3139, 3152, 3183, 3480, 3488, 3872, 3882
Zero-point energy: 10.802 eV
Entropy at 298.15 K (vibrations below 60 cm^-1 counted as 60): 666.3 J/(mol K)
Rotational constants (GHz): 0.328, 0.145, 0.117

COC(F)(CN(C)C)OC, C6H14FNO2:

Frequencies (harmonic, cm-1): 50, 92, 104, 135, 153, 191, 208, 238, 260, 264, 310, 341, 350, 385, 421, 470, 533, 577, 695, 807, 881, 933, 998, 1071, 1072, 1080, 1104, 1125, 1161, 1186, 1187, 1209, 1216, 1226, 1271, 1308, 1317, 1348, 1428, 1446, 1469, 1478, 1483, 1491, 1493, 1503, 1505, 1506, 1509, 1519, 1521, 1528, 2943, 2952, 2968, 3048, 3059, 3074, 3091, 3097, 3123, 3129, 3141, 3158, 3159, 3164
Zero-point energy: 5.658 eV
Entropy at 298.15 K (vibrations below 60 cm^-1 counted as 60): 444.5 J/(mol K)
Rotational constants (GHz): 1.873, 0.977, 0.841

COc1ccc([C@H]2CC[C@H]2c2ccccc2)cc1, C17H18O:

Frequencies (harmonic, cm-1): 24, 38, 48, 75, 99, 115, 177, 187, 256, 257, 274, 298, 310, 395, 411, 422, 427, 491, 504, 520, 542, 597, 626, 640, 668, 710, 734, 743, 756, 788, 812, 822, 842, 857, 900, 909, 932, 942, 950, 972, 985, 986, 1003, 1017, 1024, 1033, 1047, 1058, 1078, 1086, 1116, 1129, 1172, 1178, 1183, 1199, 1203, 1213, 1224, 1231, 1240, 1253, 1269, 1273, 1288, 1326, 1333, 1338, 1352, 1375, 1392, 1457, 1480, 1483, 1491, 1506, 1512, 1518, 1534, 1556, 1628, 1629, 1652, 1663, 3020, 3048, 3066, 3069, 3076, 3087, 3119, 3132, 3155, 3167, 3168, 3178, 3187, 3189, 3197, 3203, 3206, 3217
Zero-point energy: 8.323 eV
Entropy at 298.15 K (vibrations below 60 cm^-1 counted as 60): 519.2 J/(mol K)
Rotational constants (GHz): 0.631, 0.314, 0.245

CP(C)Cc1nnncc1F, C6H9FN3P:

Frequencies (harmonic, cm-1): 40, 81, 87, 166, 177, 212, 234, 256, 283, 298, 330, 428, 467, 537, 575, 633, 667, 717, 727, 768, 789, 812, 836, 910, 923, 933, 944, 969, 1000, 1089, 1150, 1217, 1256, 1263, 1323, 1338, 1344, 1411, 1454, 1460, 1468, 1476, 1482, 1587, 1619, 3027, 3036, 3069, 3112, 3123, 3130, 3131, 3133, 3209
Zero-point energy: 4.073 eV
Entropy at 298.15 K (vibrations below 60 cm^-1 counted as 60): 436.8 J/(mol K)
Rotational constants (GHz): 1.560, 0.756, 0.608

Cc1ccc(C(=C=O)CCCO)cc1, C12H14O2:

Frequencies (harmonic, cm-1): 12, 24, 36, 56, 78, 110, 144, 149, 238, 269, 272, 335, 342, 392, 411, 418, 430, 503, 514, 575, 642, 650, 671, 721, 801, 814, 829, 844, 876, 938, 956, 978, 1008, 1020, 1039, 1054, 1064, 1089, 1110, 1139, 1181, 1210, 1239, 1247, 1268, 1277, 1307, 1320, 1348, 1362, 1388, 1412, 1418, 1450, 1457, 1480, 1496, 1496, 1503, 1526, 1557, 1614, 1664, 2162, 3015, 3037, 3041, 3050, 3058, 3092, 3102, 3111, 3125, 3158, 3170, 3178, 3198, 3863
Zero-point energy: 6.331 eV
Entropy at 298.15 K (vibrations below 60 cm^-1 counted as 60): 505.1 J/(mol K)
Rotational constants (GHz): 1.296, 0.370, 0.320

C=C[C@H](CN)OC(=O)CS(C)(=O)=O, C7H13NO4S:

Frequencies (harmonic, cm-1): 25, 37, 50, 70, 86, 129, 151, 177, 199, 207, 247, 270, 290, 328, 344, 357, 401, 456, 480, 502, 525, 614, 680, 720, 746, 828, 837, 865, 925, 953, 961, 971, 984, 994, 1012, 1017, 1076, 1122, 1144, 1187, 1192, 1210, 1248, 1282, 1320, 1328, 1349, 1359, 1375, 1387, 1440, 1445, 1459, 1465, 1469, 1506, 1658, 1698, 1785, 2998, 3064, 3093, 3095, 3111, 3149, 3167, 3168, 3171, 3184, 3244, 3516, 3602
Zero-point energy: 5.672 eV
Entropy at 298.15 K (vibrations below 60 cm^-1 counted as 60): 513.0 J/(mol K)
Rotational constants (GHz): 1.236, 0.403, 0.362